Bond dissociation enthalpy by substituent, computed (gas phase, 298.15 K, ±0.02 eV)

substituent,molecule,product,bond dissociation enthalpy (eV)
vinyl,C=CCC(C#N)OC(C)=O,[CH2]C=C + CC(=O)O[CH]C#N,2.924
dimethylamino,CC(=O)OC(C#N)CN(C)C,CC(=O)O[CH]C#N + [CH2]N(C)C,3.201
silyl,CC(=O)OC(C#N)C[SiH3],CC(=O)O[CH]C#N + [CH2][SiH3],3.417
tert-butyl,CC(=O)OC(C#N)CC(C)(C)C,CC(=O)O[CH]C#N + [CH2]C(C)(C)C,3.528
chloromethyl,CC(=O)OC(C#N)CCCl,CC(=O)O[CH]C#N + [CH2]CCl,3.529
difluoromethyl,CC(=O)OC(C#N)CC(F)F,CC(=O)O[CH]C#N + [CH2]C(F)F,3.567
H,CC(=O)OC(C)C#N,CC(=O)O[CH]C#N + [CH3],3.576

substituent,molecule,product,bond dissociation enthalpy (eV)
amino,Nc1cccc(CC[N+](=O)[O-])c1,Nc1cccc([CH]C[N+](=O)[O-])c1 + [H],3.870
ethyl,CCc1cccc(CC[N+](=O)[O-])c1,CCc1cccc([CH]C[N+](=O)[O-])c1 + [H],3.880
aminomethyl,NCc1cccc(CC[N+](=O)[O-])c1,NCc1cccc([CH]C[N+](=O)[O-])c1 + [H],3.882
chloro,O=[N+]([O-])CCc1cccc(Cl)c1,O=[N+]([O-])C[CH]c1cccc(Cl)c1 + [H],3.884
methylsulfonyl,CS(=O)(=O)c1cccc(CC[N+](=O)[O-])c1,CS(=O)(=O)c1cccc([CH]C[N+](=O)[O-])c1 + [H],3.891
phenyl,O=[N+]([O-])CCc1cccc(-c2ccccc2)c1,O=[N+]([O-])C[CH]c1cccc(-c2ccccc2)c1 + [H],3.891
cyano,N#Cc1cccc(CC[N+](=O)[O-])c1,N#Cc1cccc([CH]C[N+](=O)[O-])c1 + [H],3.902
acetyl,CC(=O)c1cccc(CC[N+](=O)[O-])c1,CC(=O)c1cccc([CH]C[N+](=O)[O-])c1 + [H],3.903

substituent,molecule,product,bond dissociation enthalpy (eV)
carbamoyl,NCc1cc(C(N)=O)ccn1,NCc1[c]c(C(N)=O)ccn1 + [H],4.842
isopropyl,CC(C)c1ccnc(CN)c1,CC(C)c1[c]c(CN)ncc1 + [H],4.865
ethyl,CCc1ccnc(CN)c1,CCc1[c]c(CN)ncc1 + [H],4.888
methoxy,COc1ccnc(CN)c1,COc1[c]c(CN)ncc1 + [H],4.891
benzyl,NCc1cc(Cc2ccccc2)ccn1,NCc1[c]c(Cc2ccccc2)ccn1 + [H],4.894
acetoxy,CC(=O)Oc1ccnc(CN)c1,CC(=O)Oc1[c]c(CN)ncc1 + [H],4.916
ethynyl,C#Cc1ccnc(CN)c1,C#Cc1[c]c(CN)ncc1 + [H],4.953
methylsulfonyl,CS(=O)(=O)c1ccnc(CN)c1,CS(=O)(=O)c1[c]c(CN)ncc1 + [H],4.969